Heats of reaction (computed, isolated molecules, 298.15 K, ±0.5 kcal/mol)

reaction: heat of reaction (kcal/mol)
CC1(CO)CCCO1 ⇌ CC1(C=O)CCCO1 + hydrogen ([H][H]): 20.0